Reaction enthalpies from bond strengths (computed, isolated molecules, 298.15 K, bond dissociation enthalpies in kJ/mol, ±2 kJ/mol):

OCC=Cc1cccc(Cl)c1 + hydrogen sulfide (S) → Sc1cccc(Cl)c1 + allyl alcohol (C=CCO): ΔH 37.8 kJ/mol
  broken: C-C in OCC=Cc1cccc(Cl)c1 488.7, S-H in hydrogen sulfide (S) 380.5
  formed: C-S in Sc1cccc(Cl)c1 366.3, C-H in allyl alcohol (C=CCO) 465.1